# Bond strengths (calculated, gas phase, 298.15 K, ±2 kJ/mol)

## CC(C)(C)c1csc(CN)n1

bond,radicals formed,bond dissociation enthalpy (kJ/mol)
C-H,CC(C)(C)c1[c]sc(CN)n1 + hydrogen atom ([H]),492.2
C-C,tert-butyl radical (C[C](C)C) + NCc1n[c]cs1,434.3
C-H,[CH2]C(C)(C)c1csc(CN)n1 + hydrogen atom ([H]),430.1
N-H,CC(C)(C)c1csc(C[NH])n1 + hydrogen atom ([H]),418.3
C-C,CC(C)(C)c1cs[c]n1 + [CH2]N,401.6
C-H,CC(C)(C)c1csc([CH]N)n1 + hydrogen atom ([H]),321.9
C-C,methyl radical ([CH3]) + C[C](C)c1csc(CN)n1,320.1
C-N,[CH2]c1nc(C(C)(C)C)cs1 + amino radical ([NH2]),303.4

## CC(C)(C)c1csc(N)n1

bond,radicals formed,bond dissociation enthalpy (kJ/mol)
C-H,CC(C)(C)c1[c]sc(N)n1 + hydrogen atom ([H]),494.5
C-N,CC(C)(C)c1cs[c]n1 + amino radical ([NH2]),439.7
C-C,tert-butyl radical (C[C](C)C) + Nc1n[c]cs1,434.3
C-H,[CH2]C(C)(C)c1csc(N)n1 + hydrogen atom ([H]),429.8
N-H,CC(C)(C)c1csc([NH])n1 + hydrogen atom ([H]),364.6
C-C,methyl radical ([CH3]) + C[C](C)c1csc(N)n1,317.2

## CC(C)(C)c1csc(O)n1

bond,radicals formed,bond dissociation enthalpy (kJ/mol)
C-H,CC(C)(C)c1[c]sc(O)n1 + hydrogen atom ([H]),494.8
C-O,CC(C)(C)c1cs[c]n1 + hydroxyl radical ([OH]),471.6
C-C,tert-butyl radical (C[C](C)C) + Oc1n[c]cs1,436.7
C-H,[CH2]C(C)(C)c1csc(O)n1 + hydrogen atom ([H]),430.1
O-H,CC(C)(C)c1csc([O])n1 + hydrogen atom ([H]),330.6
C-C,methyl radical ([CH3]) + C[C](C)c1csc(O)n1,317.0

## CC(C)(C)c1csc(S)n1

bond,radicals formed,bond dissociation enthalpy (kJ/mol)
C-H,CC(C)(C)c1[c]sc(S)n1 + hydrogen atom ([H]),494.3
C-C,tert-butyl radical (C[C](C)C) + Sc1n[c]cs1,436.5
C-H,[CH2]C(C)(C)c1csc(S)n1 + hydrogen atom ([H]),430.3
C-S,CC(C)(C)c1cs[c]n1 + sulfanyl radical ([SH]),361.5
S-H,CC(C)(C)c1csc([S])n1 + hydrogen atom ([H]),329.8
C-C,methyl radical ([CH3]) + C[C](C)c1csc(S)n1,319.5